Electron affinities of radicals, calculated (isolated molecules, 298.15 K, from a machine-learned potential, ±1.9 kJ/mol)

radical	anion	electron affinity (kJ/mol)
[N-]=[N+]=NC(=O)C[NH]	[N-]=[N+]=NC(=O)C[NH-]	143.5
[N-]=[N+]=NC(=O)[CH]N	[N-]=[N+]=NC(=O)[CH-]N	148.5
[N-]=[N+]=NC(=O)[CH]O	[N-]=[N+]=NC(=O)[CH-]O	177.5
[N-]=[N+]=NC(=O)[CH]C1CC1	[N-]=[N+]=NC(=O)[CH-]C1CC1	198.6
[N-]=[N+]=NC(=O)CCC[O]	[N-]=[N+]=NC(=O)CCC[O-]	215.9
[N-]=[N+]=NC(=O)[CH]F	[N-]=[N+]=NC(=O)[CH-]F	220.8
[N-]=[N+]=NC(=O)[CH]C1CO1	[N-]=[N+]=NC(=O)[CH-]C1CO1	244.7
[N-]=[N+]=NC(=O)[CH]CCO	[N-]=[N+]=NC(=O)[CH-]CCO	253.3
[N-]=[N+]=NC(=O)C[O]	[N-]=[N+]=NC(=O)C[O-]	254.8
[N-]=[N+]=NC(=O)[CH]CF	[N-]=[N+]=NC(=O)[CH-]CF	259.4
[N-]=[N+]=NC(=O)[CH]C=O	[N-]=[N+]=NC(=O)[CH-]C=O	320.4